# Deprotonation enthalpies (calculated, gas phase, 298.15 K, machine-learned potential, ±0.02 eV)

## O=C1CC1c1ccco1

ion formed	atom	deprotonation enthalpy (eV)
O=C1C[C-]1c1ccco1	C	15.325
O=C1[CH-]C1c1ccco1	C	15.532

## O=CC1CC1=O

ion formed	atom	deprotonation enthalpy (eV)
O=C[C-]1CC1=O	C	14.858

## C#CCC1CCC1=O

ion formed	atom	deprotonation enthalpy (eV)
C#CC[C-]1CCC1=O	C	15.652
C#CCC1C[CH-]C1=O	C	15.764
[C-]#CCC1CCC1=O	C	16.158

## C=C(C)C1CCC1=O

ion formed	atom	deprotonation enthalpy (eV)
C=C(C)[C-]1CCC1=O	C	15.168
C=C(C)C1C[CH-]C1=O	C	15.655

## C=CC1CCC1=O

ion formed	atom	deprotonation enthalpy (eV)
C=C[C-]1CCC1=O	C	15.158
C=CC1C[CH-]C1=O	C	15.689

## C=CCC1CCC1=O

ion formed	atom	deprotonation enthalpy (eV)
C=CC[C-]1CCC1=O	C	15.717
C=CCC1C[CH-]C1=O	C	15.749

## CC#CC1CCC1=O

ion formed	atom	deprotonation enthalpy (eV)
CC#C[C-]1CCC1=O	C	15.259
CC#CC1C[CH-]C1=O	C	15.671

## CC(=O)C1CCC1=O

ion formed	atom	deprotonation enthalpy (eV)
CC(=O)[C-]1CCC1=O	C	14.704
CC(=O)C1C[CH-]C1=O	C	15.435
[CH2-]C(=O)C1CCC1=O	C	15.597